Geometry of c1nc2c([nH]1)CCCCO2, C7H10N2O, computed (gas phase, Å, at the energy minimum):

Rotational constants (GHz): 2.543, 1.252, 0.885

20
c1nc2c([nH]1)CCCCO2 C7H10N2O
N -0.155 -1.425 2.277
H -1.679 0.103 -1.299
O 0.952 -1.616 0.214
H -2.305 0.880 1.924
C -0.839 0.004 0.652
C -1.084 0.728 -0.626
C 0.206 1.127 -1.338
H 0.527 -0.798 -2.273
C 1.097 -0.054 -1.710
C 0.028 -1.004 0.991
H -0.057 1.672 -2.246
C -1.135 -0.681 2.736
N -1.580 0.197 1.803
H 1.889 0.305 -2.373
H 0.769 1.815 -0.702
H 2.576 -1.392 -0.918
C 1.785 -0.746 -0.543
H -1.677 1.622 -0.425
H -1.548 -0.733 3.727
H 2.231 -0.003 0.127